# Calculated reaction energies (gas phase, 298.15 K, ±0.03 eV)

reaction	type	reaction enthalpy (eV)	ΔG (eV)	log10 K
CCC(C)(C)N(C)C + CN (methylamine) = CN(C)C(C)(C)CCN + C (methane)	reverse of the exchange of groups with methane	-0.221	-0.099	1.7